# Enthalpies of homolysis (computed, isolated molecules, 298.15 K, ±2 kJ/mol)

## C#CCC(=O)CC(=O)CF

bond: radicals formed | enthalpy of homolysis (kJ/mol)
C-H: [C]#CCC(=O)CC(=O)CF + hydrogen atom ([H]) | 559
C-C: [C]#C + [CH2]C(=O)CC(=O)CF | 495
C-F: C#CCC(=O)CC([CH2])=O + fluorine atom ([F]) | 436
C-H: C#CCC(=O)[CH]C(=O)CF + hydrogen atom ([H]) | 389
C-H: C#CCC(=O)CC(=O)[CH]F + hydrogen atom ([H]) | 381
C-H: C#C[CH]C(=O)CC(=O)CF + hydrogen atom ([H]) | 355
C-C: C#CCC(=O)C[C]=O + [CH2]F | 351
C-C: C#CCC([CH2])=O + O=[C]CF | 328
C-C: C#CC[C]=O + [CH2]C(=O)CF | 326
C-C: C#C[CH2] + O=[C]CC(=O)CF | 304

## C#CCC(=O)CC(=O)c1ccc(Cl)cc1

C-H: [C]#CCC(=O)CC(=O)c1ccc(Cl)cc1 + hydrogen atom ([H]) | 559
C-C: [C]#C + [CH2]C(=O)CC(=O)c1ccc(Cl)cc1 | 493
C-H: C#CCC(=O)CC(=O)c1c[c]c(Cl)cc1 + hydrogen atom ([H]) | 480
C-H: C#CCC(=O)CC(=O)c1[c]cc(Cl)cc1 + hydrogen atom ([H]) | 469
C-C: C#CCC(=O)C[C]=O + Clc1cc[c]cc1 | 416
C-Cl: C#CCC(=O)CC(=O)c1cc[c]cc1 + chlorine atom ([Cl]) | 405
C-H: C#CCC(=O)[CH]C(=O)c1ccc(Cl)cc1 + hydrogen atom ([H]) | 389
C-H: C#C[CH]C(=O)CC(=O)c1ccc(Cl)cc1 + hydrogen atom ([H]) | 357
C-C: C#CC[C]=O + [CH2]C(=O)c1ccc(Cl)cc1 | 331
C-C: C#CCC([CH2])=O + O=[C]c1ccc(Cl)cc1 | 326
C-C: C#C[CH2] + O=[C]CC(=O)c1ccc(Cl)cc1 | 307

## C=C(C)C(=O)CC(=O)OC

C-H: [CH]=C(C)C(=O)CC(=O)OC + hydrogen atom ([H]) | 465
C-C: C=[C]C(=O)CC(=O)OC + methyl radical ([CH3]) | 434
C-O: C=C(C)C(=O)C[C]=O + methoxy radical (C[O]) | 421
C-H: [CH2]OC(=O)CC(=O)C(=C)C + hydrogen atom ([H]) | 417
C-H: C=C(C)C(=O)[CH]C(=O)OC + hydrogen atom ([H]) | 401
C-C: C=[C]C + COC(=O)C[C]=O | 396
C-H: [CH2]C(=C)C(=O)CC(=O)OC + hydrogen atom ([H]) | 377
C-O: C=C(C)C(=O)CC([O])=O + methyl radical ([CH3]) | 371
C-C: [CH2]C(=O)C(=C)C + CO[C]=O | 363
C-C: C=C(C)[C]=O + [CH2]C(=O)OC | 327

## C=CC(=O)CC(=O)C(F)(F)F

C-F: C=CC(=O)CC(=O)[C](F)F + fluorine atom ([F]) | 484
C-H: [CH]=CC(=O)CC(=O)C(F)(F)F + hydrogen atom ([H]) | 463
C-H: C=[C]C(=O)CC(=O)C(F)(F)F + hydrogen atom ([H]) | 455
C-C: vinyl radical ([CH]=C) + O=[C]CC(=O)C(F)(F)F | 404
C-H: C=CC(=O)[CH]C(=O)C(F)(F)F + hydrogen atom ([H]) | 394
C-C: C=CC(=O)C[C]=O + F[C](F)F | 350
C-C: [CH2]C(=O)C=C + O=[C]C(F)(F)F | 335
C-C: C=C[C]=O + [CH2]C(=O)C(F)(F)F | 311